Computed positions (Å), displacements from the relaxed shape (Å), forces (eV/Å, ±0.009) and work on the way back, half of force times distance (eV), distorted molecules. Atoms in the order of the SMILES, hydrogens last

CC/C=C/C=C\C=C/CC(=O)O

Positions:
C1 4.744 1.687 0.024
C2 3.997 0.684 0.829
C3 2.589 1.142 1.011
C4 1.556 0.442 0.626
C5 0.206 0.982 0.819
C6 -1.015 0.330 0.421
C7 -1.149 -1.057 -0.224
C8 -2.229 -1.604 -0.615
C9 -3.551 -1.037 -0.372
C10 -4.657 -1.683 -1.268
O11 -4.424 -2.637 -1.853
O12 -5.809 -1.066 -1.134
H13 5.826 1.355 -0.087
H14 4.469 1.731 -1.042
H15 4.828 2.647 0.350
H16 4.523 0.599 1.780
H17 4.006 -0.328 0.450
H18 2.404 2.206 1.430
H19 1.721 -0.503 0.039
H20 0.060 1.953 1.295
H21 -1.881 0.769 0.603
H22 -0.175 -1.473 -0.412
H23 -2.089 -2.586 -1.005
H24 -3.686 0.012 -0.549
H25 -3.956 -1.098 0.627
H26 -6.404 -1.551 -1.711

Displacements:
C1 -0.072 0.004 0.045
C2 -0.002 -0.034 -0.006
C3 0.005 -0.027 0.014
C4 0.048 -0.030 0.023
C5 0.053 0.025 0.043
C6 -0.033 0.010 0.005
C7 -0.092 -0.077 -0.004
C8 -0.034 -0.004 -0.039
C9 0.018 0.004 0.004
C10 -0.053 0.028 -0.029
O11 0.022 0.059 0.056
O12 -0.022 0.000 0.027
H13 -0.027 -0.004 0.007
H14 0.063 -0.018 -0.014
H15 0.022 -0.038 -0.059
H16 0.057 -0.037 -0.040
H17 -0.008 -0.048 0.057
H18 -0.030 0.065 -0.030
H19 0.063 -0.008 -0.099
H20 -0.001 0.024 0.047
H21 0.038 -0.051 -0.024
H22 -0.047 0.023 0.009
H23 0.057 -0.011 0.036
H24 -0.069 -0.018 0.024
H25 -0.050 0.071 -0.030
H26 -0.004 0.011 0.007

Forces:
C1 2.853 -2.877 -3.175
C2 -0.424 0.574 1.031
C3 1.358 2.232 1.251
C4 -2.161 -0.946 -1.137
C5 -3.287 -2.333 -1.411
C6 5.954 -2.221 -0.498
C7 4.873 4.734 1.998
C8 -2.211 -1.694 -0.325
C9 -2.769 0.072 -1.050
C10 2.492 3.937 4.539
O11 0.086 -4.884 -3.758
O12 -1.210 0.489 -0.325
H13 -0.986 0.247 0.355
H14 -0.529 -0.023 0.411
H15 -0.364 2.573 1.436
H16 -0.221 0.098 0.347
H17 0.043 -0.103 -0.589
H18 0.460 -1.897 -0.484
H19 -0.378 0.885 0.935
H20 0.376 -0.249 -0.107
H21 -3.607 2.268 0.938
H22 0.007 -0.616 -0.093
H23 -0.689 -0.526 -0.500
H24 0.633 0.812 -0.325
H25 0.224 -0.544 0.628
H26 -0.522 -0.008 -0.092

Work:
C1 0.180
C2 0.012
C3 0.018
C4 0.051
C5 0.147
C6 0.111
C7 0.410
C8 -0.047
C9 0.027
C10 0.077
O11 0.248
O12 -0.009
H13 -0.014
H14 0.019
H15 0.095
H16 0.015
H17 0.014
H18 0.061
H19 0.062
H20 0.006
H21 0.138
H22 0.008
H23 0.026
H24 0.033
H25 0.034
H26 -0.001

Sum of the work: 1.721 eV. Energy above the relaxed shape: 1.713 eV

PCCCl

Positions:
P1 0.393 -1.781 0.325
C2 0.703 -0.052 -0.351
C3 -0.446 0.922 -0.026
Cl4 -0.121 2.513 -0.705
H5 -0.922 -1.922 -0.131
H6 0.002 -1.379 1.659
H7 0.792 -0.189 -1.386
H8 1.586 0.303 0.041
H9 -0.592 0.981 1.048
H10 -1.417 0.558 -0.420

Displacements:
P1 -0.019 -0.011 -0.009
C2 0.036 0.012 -0.010
C3 0.012 0.029 0.001
Cl4 0.025 -0.001 0.023
H5 -0.002 0.014 -0.020
H6 -0.013 0.007 0.023
H7 -0.005 -0.036 0.033
H8 -0.021 -0.009 -0.021
H9 -0.019 -0.056 0.005
H10 -0.016 0.006 0.026

Forces:
P1 0.358 0.568 0.656
C2 -3.034 -0.858 0.903
C3 -0.305 -1.383 -0.154
Cl4 -0.013 0.439 -0.040
H5 -0.292 0.053 -0.073
H6 0.113 -0.209 -0.599
H7 0.234 0.043 -1.532
H8 2.029 0.745 0.812
H9 0.231 0.351 0.082
H10 0.679 0.251 -0.056

Work:
P1 0.009
C2 0.064
C3 0.022
Cl4 0.001
H5 -0.001
H6 0.008
H7 0.027
H8 0.033
H9 0.012
H10 0.005

Sum of the work: 0.181 eV. Energy above the relaxed shape: 0.177 eV

ClC/C=C\COc1ccccc1

Positions:
Cl1 3.268 1.335 -1.077
C2 3.178 0.612 0.575
C3 2.639 -0.802 0.471
C4 1.506 -1.252 0.949
C5 0.507 -0.476 1.778
O6 -0.826 -0.801 1.419
C7 -1.352 -0.258 0.289
C8 -2.666 -0.547 0.072
C9 -3.322 -0.037 -1.082
C10 -2.637 0.755 -1.990
C11 -1.249 0.975 -1.721
C12 -0.619 0.544 -0.646
H13 4.147 0.627 0.937
H14 2.510 1.223 1.126
H15 3.288 -1.481 -0.080
H16 1.244 -2.301 0.843
H17 0.633 0.629 1.729
H18 0.590 -0.768 2.796
H19 -3.212 -1.149 0.753
H20 -4.393 -0.254 -1.267
H21 -3.069 1.174 -2.920
H22 -0.673 1.587 -2.472
H23 0.458 0.662 -0.482

Displacements:
Cl1 -0.020 0.020 0.002
C2 0.024 0.017 0.010
C3 -0.014 0.000 0.005
C4 0.001 0.003 -0.027
C5 0.003 0.002 0.004
O6 0.004 0.009 0.000
C7 -0.015 0.012 0.018
C8 0.021 -0.009 0.034
C9 -0.015 -0.005 0.010
C10 -0.043 0.008 0.011
C11 0.005 -0.034 0.041
C12 -0.006 0.037 -0.017
H13 -0.007 -0.009 -0.050
H14 0.008 -0.025 -0.009
H15 -0.001 0.004 0.002
H16 -0.004 -0.002 0.011
H17 -0.019 0.029 0.029
H18 0.012 -0.012 -0.029
H19 0.012 -0.007 -0.002
H20 -0.039 -0.010 -0.004
H21 0.010 0.035 -0.037
H22 0.011 -0.018 -0.011
H23 0.022 -0.049 0.005

Forces:
Cl1 0.010 -0.037 0.076
C2 -1.970 -1.275 -1.434
C3 1.836 0.722 -0.805
C4 -1.355 -0.127 1.043
C5 -0.009 0.794 -1.176
O6 0.173 -0.112 0.308
C7 0.970 0.503 -0.394
C8 -1.127 0.651 -1.585
C9 -0.525 -0.001 -0.018
C10 1.056 -0.039 0.061
C11 -1.398 2.341 -4.060
C12 1.301 -2.109 3.450
H13 1.749 0.109 0.830
H14 -0.278 0.668 0.574
H15 -0.123 0.081 0.090
H16 0.042 0.093 -0.150
H17 0.095 -0.674 -0.025
H18 0.057 -0.268 0.903
H19 -0.251 -0.426 0.563
H20 0.835 0.047 0.323
H21 0.156 -0.430 0.867
H22 -0.648 -0.738 0.865
H23 -0.596 0.227 -0.309

Work:
Cl1 0.000
C2 0.042
C3 0.015
C4 0.015
C5 0.002
O6 0.000
C7 0.008
C8 0.042
C9 -0.004
C10 0.023
C11 0.127
C12 0.072
H13 0.027
H14 0.012
H15 0.000
H16 0.001
H17 0.011
H18 0.011
H19 0.001
H20 0.017
H21 0.023
H22 0.002
H23 0.013

Sum of the work: 0.458 eV. Energy above the relaxed shape: 0.450 eV

Cc1ccc(-c2ccncn2)cc1

Positions:
C1 -2.564 -2.517 1.993
C2 -1.570 -1.554 1.382
C3 -0.272 -1.891 1.206
C4 0.563 -0.933 0.527
C5 0.295 0.238 -0.191
C6 1.054 1.128 -0.884
C7 2.495 1.142 -0.663
C8 3.169 2.142 -1.320
N9 2.625 2.716 -2.296
C10 1.275 2.666 -2.367
N11 0.374 2.004 -1.842
C12 -1.284 0.422 -0.136
C13 -2.096 -0.310 0.521
H14 -3.124 -3.177 1.299
H15 -2.067 -3.104 2.882
H16 -3.442 -1.810 2.481
H17 0.033 -2.689 1.583
H18 1.769 -1.330 0.406
H19 2.799 0.625 0.115
H20 4.263 1.852 -1.354
H21 0.803 3.353 -3.107
H22 -1.539 1.266 -0.644
H23 -3.045 -0.180 0.663

Displacements:
C1 0.032 -0.094 -0.013
C2 0.080 -0.035 0.113
C3 0.020 -0.072 0.027
C4 -0.016 0.061 0.047
C5 0.184 0.080 -0.037
C6 0.036 0.072 0.013
C7 0.098 0.069 0.026
C8 0.020 0.192 0.131
N9 0.019 -0.055 0.057
C10 -0.005 -0.024 0.094
N11 -0.085 0.118 -0.052
C12 -0.033 -0.035 -0.060
C13 0.016 0.057 -0.111
H14 -0.035 -0.067 -0.017
H15 0.006 -0.086 0.131
H16 -0.068 0.038 -0.027
H17 -0.056 0.023 -0.076
H18 0.145 -0.065 -0.010
H19 -0.071 0.182 0.067
H20 0.040 -0.154 -0.021
H21 -0.012 0.000 0.073
H22 0.079 -0.076 -0.070
H23 0.118 -0.068 -0.029

Forces:
C1 -1.529 1.593 2.829
C2 -1.958 1.458 -3.114
C3 -2.568 8.492 -3.261
C4 5.533 -1.310 -1.375
C5 -7.483 -4.364 3.547
C6 2.663 1.891 -1.797
C7 -6.050 2.786 -2.027
C8 3.748 -4.756 0.527
N9 -1.276 3.111 -2.282
C10 1.282 4.901 -4.912
N11 0.017 -5.137 5.344
C12 6.482 1.402 -1.563
C13 3.808 -6.379 4.450
H14 0.760 0.324 0.269
H15 -1.102 0.942 -1.857
H16 2.035 -1.888 -0.917
H17 3.248 -6.636 3.037
H18 -3.295 1.095 0.535
H19 1.878 -2.468 3.303
H20 -0.634 1.827 0.229
H21 1.093 -0.138 0.134
H22 -1.225 2.103 -1.384
H23 -5.429 1.148 0.286

Work:
C1 0.118
C2 0.280
C3 0.375
C4 0.117
C5 0.929
C6 -0.104
C7 0.227
C8 0.385
N9 0.163
C10 0.293
N11 0.443
C12 0.085
C13 0.398
H14 0.026
H15 0.165
H16 0.093
H17 0.283
H18 0.277
H19 0.181
H20 0.156
H21 0.002
H22 0.080
H23 0.363

Sum of the work: 5.332 eV. Energy above the relaxed shape: 5.541 eV

CP(C)[C@H]1C=C1[S@@](C)=O

Positions:
C1 -0.184 -2.835 -0.383
P2 0.207 -1.066 -0.697
C3 -1.400 -0.549 -1.424
C4 -0.043 -0.411 0.992
C5 1.125 -0.178 1.933
C6 0.606 0.888 1.414
S7 0.494 2.635 1.262
C8 1.204 2.801 -0.428
O9 -0.936 2.967 1.116
H10 -1.118 -2.948 0.169
H11 0.624 -3.293 0.185
H12 -0.269 -3.360 -1.333
H13 -2.240 -0.839 -0.790
H14 -1.420 0.532 -1.551
H15 -1.520 -1.012 -2.404
H16 -1.008 -0.646 1.447
H17 1.857 -0.650 2.559
H18 1.168 3.714 -0.710
H19 2.237 2.325 -0.346
H20 0.610 2.049 -1.047

Displacements:
C1 0.000 0.000 0.000
P2 0.000 0.000 0.000
C3 0.000 0.000 0.000
C4 0.000 0.000 0.000
C5 0.000 0.000 0.000
C6 0.000 0.000 0.000
S7 0.000 0.000 0.000
C8 -0.005 0.125 -0.038
O9 0.000 0.000 0.000
H10 0.000 0.000 0.000
H11 0.000 0.000 0.000
H12 0.000 0.000 0.000
H13 0.000 0.000 0.000
H14 0.000 0.000 0.000
H15 0.000 0.000 0.000
H16 0.000 0.000 0.000
H17 0.000 0.000 0.000
H18 0.000 0.000 0.000
H19 0.000 0.000 0.000
H20 0.000 0.000 0.000

Forces:
C1 0.024 0.013 0.009
P2 -0.001 -0.004 0.009
C3 -0.026 -0.034 -0.008
C4 -0.057 -0.041 0.027
C5 -0.023 0.043 -0.004
C6 0.099 0.083 -0.401
S7 0.143 0.661 -0.289
C8 0.688 -9.179 2.167
O9 -0.174 -0.060 0.092
H10 -0.004 0.001 0.001
H11 -0.006 0.001 -0.003
H12 -0.005 -0.011 -0.009
H13 0.020 0.003 -0.007
H14 0.004 0.021 0.004
H15 0.006 0.013 0.015
H16 0.023 0.012 -0.010
H17 0.020 -0.008 0.011
H18 -0.225 6.074 -1.864
H19 -1.092 1.049 -0.242
H20 0.585 1.364 0.501

Work:
C1 0.000
P2 0.000
C3 0.000
C4 0.000
C5 0.000
C6 0.000
S7 0.000
C8 0.617
O9 0.000
H10 0.000
H11 0.000
H12 0.000
H13 0.000
H14 0.000
H15 0.000
H16 0.000
H17 0.000
H18 0.000
H19 0.000
H20 0.000

Sum of the work: 0.617 eV. Energy above the relaxed shape: 0.560 eV

O=C(O)N(O)B(O)O

Positions:
O1 -0.667 1.666 -1.227
C2 0.074 1.432 -0.300
O3 0.811 2.370 0.285
N4 0.202 0.163 0.223
O5 1.033 0.071 1.356
B6 -0.541 -1.007 -0.219
O7 -1.440 -0.925 -1.216
O8 -0.169 -2.092 0.448
H9 1.303 1.951 1.006
H10 1.653 -0.637 1.147
H11 -1.488 -0.012 -1.542
H12 -0.723 -2.907 0.072

Displacements:
O1 0.000 0.000 0.000
C2 0.000 0.000 0.000
O3 0.000 0.000 0.000
N4 0.000 0.000 0.000
O5 0.000 0.000 0.000
B6 0.000 0.000 0.000
O7 0.000 0.000 0.000
O8 0.050 0.075 0.035
H9 0.000 0.000 0.000
H10 0.000 0.000 0.000
H11 0.000 0.000 0.000
H12 0.000 0.000 0.000

Forces:
O1 -0.031 0.002 -0.039
C2 0.057 -0.058 0.098
O3 0.005 0.038 -0.009
N4 -0.014 0.522 -0.140
O5 -0.022 0.042 -0.040
B6 0.048 1.506 -0.353
O7 -0.035 -0.230 0.016
O8 -1.953 -4.415 -0.915
H9 0.003 -0.011 -0.002
H10 -0.007 -0.003 -0.005
H11 0.022 0.020 0.023
H12 1.926 2.585 1.366

Work:
O1 0.000
C2 0.000
O3 0.000
N4 0.000
O5 0.000
B6 0.000
O7 0.000
O8 0.230
H9 0.000
H10 0.000
H11 0.000
H12 0.000

Sum of the work: 0.230 eV. Energy above the relaxed shape: 0.249 eV